## Bond strengths (calculated, isolated molecules, 298.15 K, machine-learned potential, ±2 kJ/mol)

### CC(C)(N)CCc1ccccc1

bond	radicals formed	bond dissociation enthalpy (kJ/mol)
C-C	[CH2]C(C)(C)N + benzyl radical, [CH2]c1ccccc1	321
C-C	C[C](C)N + [CH2]Cc1ccccc1	342
C-C	methyl radical, [CH3] + C[C](N)CCc1ccccc1	343
C-N	C[C](C)CCc1ccccc1 + amino radical, [NH2]	356
C-H	CC(C)(N)C[CH]c1ccccc1 + hydrogen atom, [H]	368
C-H	CC(C)(N)[CH]Cc1ccccc1 + hydrogen atom, [H]	419
N-H	CC(C)([NH])CCc1ccccc1 + hydrogen atom, [H]	420
C-H	[CH2]C(C)(N)CCc1ccccc1 + hydrogen atom, [H]	427
C-C	[CH2]CC(C)(C)N + phenyl radical, [c]1ccccc1	428
C-H	CC(C)(N)CCc1c[c]ccc1 + hydrogen atom, [H]	470
C-H	CC(C)(N)CCc1[c]cccc1 + hydrogen atom, [H]	470
C-H	CC(C)(N)CCc1cc[c]cc1 + hydrogen atom, [H]	472

### COC(=O)CC(=O)NCCO

bond	radicals formed	bond dissociation enthalpy (kJ/mol)
C-C	[CH2]NC(=O)CC(=O)OC + [CH2]O	344
C-C	[CH2]C(=O)OC + O=[C]NCCO	359
C-O	methyl radical, [CH3] + [O]C(=O)CC(=O)NCCO	380
C-C	CO[C]=O + [CH2]C(=O)NCCO	381
C-H	COC(=O)CC(=O)NC[CH]O + hydrogen atom, [H]	388
C-H	COC(=O)[CH]C(=O)NCCO + hydrogen atom, [H]	389
C-H	COC(=O)CC(=O)N[CH]CO + hydrogen atom, [H]	392
C-O	[CH2]CNC(=O)CC(=O)OC + hydroxyl radical, [OH]	406
C-H	[CH2]OC(=O)CC(=O)NCCO + hydrogen atom, [H]	419
C-N	COC(=O)C[C]=O + [NH]CCO	420
C-N	COC(=O)CC([NH])=O + [CH2]CO	423
C-O	methoxy radical, C[O] + O=[C]CC(=O)NCCO	427
O-H	COC(=O)CC(=O)NCC[O] + hydrogen atom, [H]	445
N-H	COC(=O)CC(=O)[N]CCO + hydrogen atom, [H]	456